# Molecules in contact, computed (gas phase, best geometry found, against the relaxed molecules far apart, from a machine-learned potential, ±0.004 eV)

pair: interaction energy (eV)
- CC[C@@H](C)CCl with toluene (Cc1ccccc1): -0.198
- C[C@@H](F)CC#N with furan (c1ccoc1): -0.204
- [SiH3][SiH2]CS with pyrrole (c1cc[nH]c1): -0.265
- CC(=O)C=O with methylamine (CN): -0.266